Vibrations, computed (gas phase, harmonic)

O=S(=O)(Nc1ncn[nH]1)[C@@H]1CCC[C@H](B(O)O)S1, C7H13BN4O4S2

Frequencies (harmonic, cm-1): 18, 33, 56, 72, 90, 105, 123, 138, 180, 195, 228, 248, 287, 306, 311, 339, 371, 378, 416, 428, 470, 507, 527, 567, 570, 589, 616, 632, 674, 692, 702, 726, 731, 787, 801, 824, 877, 904, 907, 909, 972, 977, 985, 1028, 1036, 1050, 1063, 1096, 1099, 1116, 1148, 1157, 1176, 1212, 1220, 1251, 1267, 1299, 1304, 1307, 1335, 1347, 1371, 1376, 1392, 1397, 1425, 1445, 1470, 1482, 1494, 1498, 1558, 1609, 3022, 3029, 3035, 3045, 3052, 3081, 3088, 3095, 3273, 3582, 3644, 3796, 3850
Zero-point energy: 6.440 eV
Entropy at 298.15 K (vibrations below 60 cm^-1 counted as 60): 554.8 J/(mol K)
Rotational constants (GHz): 0.504, 0.314, 0.240

O=S(=O)(Nc1ncn[nH]1)C1CCCCC1, C8H14N4O2S

Frequencies (harmonic, cm-1): 29, 42, 53, 106, 152, 160, 226, 236, 254, 294, 323, 346, 368, 408, 437, 461, 494, 527, 558, 597, 641, 697, 736, 769, 798, 806, 844, 870, 902, 904, 912, 917, 944, 976, 1030, 1054, 1062, 1071, 1100, 1111, 1123, 1161, 1189, 1208, 1212, 1249, 1291, 1295, 1302, 1309, 1313, 1336, 1342, 1369, 1378, 1387, 1392, 1399, 1421, 1474, 1491, 1493, 1497, 1501, 1514, 1558, 1613, 3024, 3027, 3032, 3033, 3039, 3046, 3085, 3087, 3090, 3095, 3108, 3276, 3592, 3646
Zero-point energy: 6.522 eV
Entropy at 298.15 K (vibrations below 60 cm^-1 counted as 60): 483.2 J/(mol K)
Rotational constants (GHz): 0.881, 0.383, 0.329

O=S(=O)(Nc1ncn[nH]1)c1ccccc1, C8H8N4O2S

Frequencies (harmonic, cm-1): 27, 35, 65, 117, 156, 191, 248, 300, 319, 339, 379, 406, 428, 478, 550, 570, 593, 621, 629, 696, 700, 737, 739, 767, 793, 861, 903, 905, 948, 976, 997, 1015, 1017, 1045, 1062, 1102, 1113, 1118, 1178, 1199, 1208, 1210, 1297, 1304, 1326, 1344, 1349, 1428, 1472, 1483, 1516, 1558, 1610, 1632, 1636, 3191, 3202, 3209, 3216, 3220, 3278, 3577, 3654
Zero-point energy: 4.602 eV
Entropy at 298.15 K (vibrations below 60 cm^-1 counted as 60): 461.2 J/(mol K)
Rotational constants (GHz): 0.839, 0.469, 0.366

O=S(=O)(Nc1ncnc2c1CCN2)c1ccccn1, C11H11N5O2S

Frequencies (harmonic, cm-1): 23, 31, 48, 102, 129, 161, 165, 187, 224, 246, 282, 290, 316, 340, 393, 407, 470, 496, 521, 525, 555, 575, 586, 616, 624, 660, 696, 714, 739, 752, 757, 789, 808, 872, 894, 923, 942, 962, 989, 990, 1008, 1022, 1062, 1065, 1080, 1098, 1108, 1131, 1150, 1166, 1211, 1218, 1246, 1261, 1283, 1291, 1309, 1318, 1338, 1349, 1395, 1419, 1444, 1463, 1477, 1483, 1489, 1513, 1546, 1616, 1627, 1630, 1670, 3021, 3073, 3118, 3148, 3184, 3189, 3200, 3216, 3228, 3547, 3629
Zero-point energy: 6.189 eV
Entropy at 298.15 K (vibrations below 60 cm^-1 counted as 60): 516.2 J/(mol K)
Rotational constants (GHz): 0.562, 0.281, 0.256

O=S(=O)(Nc1ncnc2ccccc12)C1CC1, C11H11N3O2S

Frequencies (harmonic, cm-1): 23, 48, 69, 88, 128, 159, 177, 222, 230, 258, 292, 321, 364, 416, 430, 458, 468, 516, 537, 541, 577, 603, 652, 688, 709, 772, 784, 793, 811, 832, 840, 868, 884, 921, 928, 945, 971, 988, 1008, 1041, 1069, 1080, 1084, 1100, 1127, 1134, 1183, 1191, 1206, 1212, 1217, 1265, 1310, 1323, 1345, 1379, 1404, 1417, 1437, 1466, 1480, 1495, 1507, 1543, 1616, 1622, 1668, 3156, 3162, 3179, 3188, 3194, 3208, 3216, 3223, 3249, 3262, 3641
Zero-point energy: 5.823 eV
Entropy at 298.15 K (vibrations below 60 cm^-1 counted as 60): 500.0 J/(mol K)
Rotational constants (GHz): 1.007, 0.258, 0.232

O=S(=O)(Nc1ncncc1NO)c1cc2nocc2nn1, C9H7N7O4S

Frequencies (harmonic, cm-1): 19, 28, 48, 82, 105, 116, 141, 163, 204, 227, 244, 260, 280, 316, 329, 344, 374, 390, 434, 464, 470, 510, 540, 550, 572, 602, 610, 624, 638, 672, 696, 745, 771, 776, 782, 784, 850, 876, 884, 911, 919, 936, 939, 949, 967, 986, 1058, 1064, 1152, 1161, 1200, 1215, 1227, 1248, 1284, 1297, 1309, 1338, 1357, 1388, 1397, 1440, 1454, 1462, 1472, 1526, 1538, 1553, 1608, 1629, 1637, 3204, 3227, 3228, 3285, 3506, 3517, 3823
Zero-point energy: 5.079 eV
Entropy at 298.15 K (vibrations below 60 cm^-1 counted as 60): 548.6 J/(mol K)
Rotational constants (GHz): 0.487, 0.207, 0.179